Bond dissociation enthalpies, calculated (gas phase, 298.15 K, some bonds left out, from a machine-learned potential, ±1.9 kJ/mol)

COC(C)(O)Cc1ccccc1

bond: radicals formed | bond dissociation enthalpy (kJ/mol)
C-C: CO[C](C)O + benzyl radical, [CH2]c1ccccc1 | 321.5
C-O: methyl radical, [CH3] + CC([O])(O)Cc1ccccc1 | 350.7
C-O: methoxy radical, C[O] + C[C](O)Cc1ccccc1 | 375.5
C-C: CO[C](O)Cc1ccccc1 + methyl radical, [CH3] | 376.6
C-H: COC(C)(O)[CH]c1ccccc1 + hydrogen atom, [H] | 387.7
C-H: [CH2]OC(C)(O)Cc1ccccc1 + hydrogen atom, [H] | 402.2
C-O: CO[C](C)Cc1ccccc1 + hydroxyl radical, [OH] | 422.5
C-H: [CH2]C(O)(Cc1ccccc1)OC + hydrogen atom, [H] | 431.2
C-C: [CH2]C(C)(O)OC + phenyl radical, [c]1ccccc1 | 441.0
O-H: COC(C)([O])Cc1ccccc1 + hydrogen atom, [H] | 449.9
C-H: COC(C)(O)Cc1[c]cccc1 + hydrogen atom, [H] | 470.8
C-H: COC(C)(O)Cc1c[c]ccc1 + hydrogen atom, [H] | 471.0
C-H: COC(C)(O)Cc1cc[c]cc1 + hydrogen atom, [H] | 472.0

COC(C)(O)Cl

C-Cl: CO[C](C)O + chlorine atom, [Cl] | 355.4
C-O: methoxy radical, C[O] + C[C](O)Cl | 375.0
C-C: CO[C](O)Cl + methyl radical, [CH3] | 376.7
C-O: CO[C](C)Cl + hydroxyl radical, [OH] | 412.8
C-H: [CH2]OC(C)(O)Cl + hydrogen atom, [H] | 415.5
C-H: [CH2]C(O)(Cl)OC + hydrogen atom, [H] | 432.3

COC(C)(O)N(C)C

C-N: C[N]C(C)(O)OC + methyl radical, [CH3] | 336.4
C-N: CO[C](C)O + C[N]C | 341.8
C-O: methyl radical, [CH3] + CN(C)C(C)([O])O | 347.3
C-C: CO[C](O)N(C)C + methyl radical, [CH3] | 364.5
C-O: methoxy radical, C[O] + C[C](O)N(C)C | 375.5
C-H: [CH2]N(C)C(C)(O)OC + hydrogen atom, [H] | 389.9
C-H: [CH2]OC(C)(O)N(C)C + hydrogen atom, [H] | 404.0
C-O: CO[C](C)N(C)C + hydroxyl radical, [OH] | 417.2
C-H: [CH2]C(O)(OC)N(C)C + hydrogen atom, [H] | 431.4
O-H: COC(C)([O])N(C)C + hydrogen atom, [H] | 439.7

COC(C)(O)NC(C)=O

C-O: methoxy radical, C[O] + C[C](O)NC(C)=O | 364.8
C-O: methyl radical, [CH3] + CC(=O)NC(C)([O])O | 366.4
C-C: CO[C](O)NC(C)=O + methyl radical, [CH3] | 368.8
C-C: COC(C)(O)N[C]=O + methyl radical, [CH3] | 375.5
C-H: [CH2]OC(C)(O)NC(C)=O + hydrogen atom, [H] | 407.2
C-H: [CH2]C(=O)NC(C)(O)OC + hydrogen atom, [H] | 412.2
C-N: COC(C)([NH])O + acetyl radical, C[C]=O | 414.7
C-N: CO[C](C)O + CC([NH])=O | 415.1
C-O: CO[C](C)NC(C)=O + hydroxyl radical, [OH] | 428.1
C-H: [CH2]C(O)(NC(C)=O)OC + hydrogen atom, [H] | 437.3
N-H: COC(C)(O)[N]C(C)=O + hydrogen atom, [H] | 459.0
O-H: COC(C)([O])NC(C)=O + hydrogen atom, [H] | 477.0

COC(C)(O)OC

C-O: methyl radical, [CH3] + COC(C)([O])O | 370.2
C-C: CO[C](O)OC + methyl radical, [CH3] | 378.0
C-O: methoxy radical, C[O] + CO[C](C)O | 389.3
C-H: [CH2]OC(C)(O)OC + hydrogen atom, [H] | 405.2
C-O: CO[C](C)OC + hydroxyl radical, [OH] | 432.0
C-H: [CH2]C(O)(OC)OC + hydrogen atom, [H] | 435.7
O-H: COC(C)([O])OC + hydrogen atom, [H] | 467.3

COC(C)(O)OC(C)=O

C-O: methyl radical, [CH3] + CC(=O)OC(C)([O])O | 365.8
C-C: CO[C](O)OC(C)=O + methyl radical, [CH3] | 385.6
C-O: methoxy radical, C[O] + C[C](O)OC(C)=O | 386.9
C-C: COC(C)(O)O[C]=O + methyl radical, [CH3] | 393.8
C-O: CO[C](C)O + CC([O])=O | 398.9
C-H: [CH2]OC(C)(O)OC(C)=O + hydrogen atom, [H] | 411.0
C-H: [CH2]C(=O)OC(C)(O)OC + hydrogen atom, [H] | 412.3
C-O: COC(C)([O])O + acetyl radical, C[C]=O | 434.0
C-H: [CH2]C(O)(OC)OC(C)=O + hydrogen atom, [H] | 437.6
C-O: CO[C](C)OC(C)=O + hydroxyl radical, [OH] | 442.8
O-H: COC(C)([O])OC(C)=O + hydrogen atom, [H] | 474.6

COC(C)(O)P(C)C

C-P: CO[C](C)O + C[P]C | 274.8
C-P: COC(C)(O)[P]C + methyl radical, [CH3] | 312.8
C-O: methoxy radical, C[O] + C[C](O)P(C)C | 347.4
C-C: CO[C](O)P(C)C + methyl radical, [CH3] | 349.6
C-O: CO[C](C)P(C)C + hydroxyl radical, [OH] | 395.1
C-H: [CH2]OC(C)(O)P(C)C + hydrogen atom, [H] | 405.3
C-H: [CH2]P(C)C(C)(O)OC + hydrogen atom, [H] | 406.5
C-H: [CH2]C(O)(OC)P(C)C + hydrogen atom, [H] | 419.4

COC(C)(O)S

C-S: CO[C](C)O + sulfanyl radical, [SH] | 297.8
C-O: methoxy radical, C[O] + C[C](O)S | 355.6
C-C: CO[C](O)S + methyl radical, [CH3] | 360.4
S-H: COC(C)(O)[S] + hydrogen atom, [H] | 371.1
C-O: CO[C](C)S + hydroxyl radical, [OH] | 399.4
C-H: [CH2]OC(C)(O)S + hydrogen atom, [H] | 407.7
C-H: [CH2]C(O)(S)OC + hydrogen atom, [H] | 429.2